**Calculated reaction energies (isolated molecules, 298.15 K, from a machine-learned potential, ±0.6 kcal/mol)**

reaction	heat of reaction (kcal/mol)
CCCN + O=C(O)CS → CCCNC(=O)CS + O	-9.4
CC(Cl)CNC(=O)CS + Cl → CCCNC(=O)CS + ClCl	32.5
O=C(CS)NCCCCl + Cl → CCCNC(=O)CS + ClCl	28.9
CCCNC(C)=O + CS → CCCNC(=O)CS + C	-3.6
CCC + CNC(=O)CS(C)(=O)=O → CCCNC(=O)CS(C)(=O)=O + C	-5.4
CCCN + CS(=O)(=O)CC(=O)O → CCCNC(=O)CS(C)(=O)=O + O	-11.6
CCCNC(C)=O + CS(C)(=O)=O → CCCNC(=O)CS(C)(=O)=O + C	-4.0
CC(Cl)CNC(=O)CS(C)(=O)=O + Cl → CCCNC(=O)CS(C)(=O)=O + ClCl	31.4
CCC(Cl)NC(=O)CS(C)(=O)=O + Cl → CCCNC(=O)CS(C)(=O)=O + ClCl	31.9
CC(Cl)CNC(=O)CS(C)=O + Cl → CCCNC(=O)CS(C)=O + ClCl	31.7
CCCNC(C)=O + CS(C)=O → CCCNC(=O)CS(C)=O + C	-6.1
CCCNC(=O)C(Cl)S(C)=O + Cl → CCCNC(=O)CS(C)=O + ClCl	23.8
CCCN + CS(=O)CC(=O)O → CCCNC(=O)CS(C)=O + O	-10.0
CCCNC(=O)CS(C)=O + O → CCCNC(=O)CSC + OO	54.0
CSCC(=O)NCCCCl + Cl → CCCNC(=O)CSC + ClCl	29.4
CCCN + CSCC(=O)O → CCCNC(=O)CSC + O	-9.6
CSCC(=O)NCC(C)Cl + Cl → CCCNC(=O)CSC + ClCl	33.3
CCCNC=O + CCSC → CCCNC(=O)CSC + C	-10.3
CC + CCC(=O)NC → CCNC(=O)CC + C	-4.7
CCNC(=O)CCCl + Cl → CCNC(=O)CC + ClCl	29.0
CCNC(=O)C(C)Cl + Cl → CCNC(=O)CC + ClCl	30.5
CCC(=O)O + CCN → CCNC(=O)CC + O	-5.6
COC(=O)CC(=O)NCCCl + Cl → CCNC(=O)CC(=O)OC + ClCl	29.0
CCC(=O)OC + CCNC=O → CCNC(=O)CC(=O)OC + C	-8.7
CCNC(=O)CC(=O)O + CO → CCNC(=O)CC(=O)OC + O	-5.3
CCNC(=O)C(Cl)C(=O)OC + Cl → CCNC(=O)CC(=O)OC + ClCl	22.8
CCN + COC(=O)CC(=O)O → CCNC(=O)CC(=O)OC + O	-9.4
CC(C)(C)CC(=O)O + CCN → CCNC(=O)CC(C)(C)C + O	-6.6
CC + CNC(=O)CC(C)(C)C → CCNC(=O)CC(C)(C)C + C	-4.8
CC(C)C + CCNC(=O)CC → CCNC(=O)CC(C)(C)C + C	-5.0
CC(C)(C)CC(=O)NCCCl + Cl → CCNC(=O)CC(C)(C)C + ClCl	29.6
CCNC(=O)C(Cl)C(C)(C)C + Cl → CCNC(=O)CC(C)(C)C + ClCl	29.3
CCNC(=O)CC(C)=NC + O → CCNC(=O)CC(C)=O + CN	0.3
CCNC(=O)C(Cl)C(C)=O + Cl → CCNC(=O)CC(C)=O + ClCl	25.2
CCNC(=O)CC(C)(O)C#N → CCNC(=O)CC(C)=O + C#N	13.6
CCNC(=O)CC(=O)CCl + Cl → CCNC(=O)CC(C)=O + ClCl	24.2
CC(C)=O + CCNC(C)=O → CCNC(=O)CC(C)=O + C	-3.2
CCNC(=O)CC(C)=NO + O → CCNC(=O)CC(C)=O + NO	11.6
CCNC(=O)CC(C)O → CCNC(=O)CC(C)=O + [H][H]	16.1
CC(=O)CC(=O)O + CCN → CCNC(=O)CC(C)=O + O	-9.2